Conformers of CS(=O)(=O)c1cc(-c2ccccc2)ccc1CN, calculated (gas phase, atoms numbered as in the SMILES, hydrogens last, ±0.4 kJ/mol)

conformer: shape | relative energy (kJ/mol)
1: C1-S2-C5-C6 103°; C6-C7-C8-C9 -143°; C15-C16-C17-N18 94°; C16-C17-N18-H32 67°; hydrogen bond N18-H···O4 2.21 Å | 0.0
2: C1-S2-C5-C6 102°; C6-C7-C8-C9 37°; C15-C16-C17-N18 88°; C16-C17-N18-H32 -171°; hydrogen bond N18-H···O4 2.28 Å | 2.7
3: C1-S2-C5-C6 -113°; C6-C7-C8-C9 36°; C15-C16-C17-N18 -31°; C16-C17-N18-H32 172° | 8.4